# Conformers, computed (isolated molecules, atoms numbered as in the SMILES, hydrogens last, ±0.004 eV)

## CS[C@H]1C[C@H]([N+](=O)[O-])c2ncsc2S1

conformer: shape, energy above the lowest (eV)
- 1: C1-S2-C3-C4 -54°; C4-C5-N6-O7 -88°, 0.000
- 2: C1-S2-C3-C4 165°; C4-C5-N6-O7 -88°, 0.005
- 3: C1-S2-C3-C4 89°; C4-C5-N6-O7 -92°, 0.042
- 4: C1-S2-C3-C4 172°; C4-C5-N6-O7 -70°, 0.046

## CS[C@H]1C[C@@H]([N+](=O)[O-])c2ncsc2S1

- 1: C1-S2-C3-C4 -52°; C4-C5-N6-O7 69°, 0.000
- 2: C1-S2-C3-C4 64°; C4-C5-N6-O7 -51°, 0.014
- 3: C1-S2-C3-C4 169°; C4-C5-N6-O7 -104°, 0.021
- 4: C1-S2-C3-C4 173°; C4-C5-N6-O7 -54°, 0.039
- 5: C1-S2-C3-C4 84°; C4-C5-N6-O7 73°, 0.078

## CS[C@H]1C[C@H]1[C@@H](CCl)B(O)O

- 1: C1-S2-C3-C4 72°; C4-C5-C6-C7 151°; C5-C6-C7-Cl8 180°; C5-C6-B9-O10 -58°; C6-B9-O10-H22 -179°, 0.000
- 2: C1-S2-C3-C4 71°; C4-C5-C6-C7 148°; C5-C6-C7-Cl8 66°; C5-C6-B9-O10 -175°; C6-B9-O10-H22 178°, 0.105
- 3: C1-S2-C3-C4 72°; C4-C5-C6-C7 152°; C5-C6-C7-Cl8 180°; C5-C6-B9-O10 -73°; C6-B9-O10-H22 -180°, 0.120
- 4: C1-S2-C3-C4 -172°; C4-C5-C6-C7 148°; C5-C6-C7-Cl8 63°; C5-C6-B9-O10 9°; C6-B9-O10-H22 179°, 0.129

## CS[C@H]1C[C@@H]1[C@H](CCl)B(O)O

- 1: C1-S2-C3-C4 -143°; C4-C5-C6-C7 -148°; C5-C6-C7-Cl8 -63°; C5-C6-B9-O10 -88°; C6-B9-O10-H22 176°, 0.000
- 2: C1-S2-C3-C4 74°; C4-C5-C6-C7 -155°; C5-C6-C7-Cl8 -66°; C5-C6-B9-O10 172°; C6-B9-O10-H22 180°, 0.034
- 3: C1-S2-C3-C4 -143°; C4-C5-C6-C7 -150°; C5-C6-C7-Cl8 178°; C5-C6-B9-O10 -115°; C6-B9-O10-H22 -5°, 0.071
- 4: C1-S2-C3-C4 -143°; C4-C5-C6-C7 -146°; C5-C6-C7-Cl8 -66°; C5-C6-B9-O10 175°; C6-B9-O10-H22 -179°, 0.160
- 5: C1-S2-C3-C4 -144°; C4-C5-C6-C7 -153°; C5-C6-C7-Cl8 177°; C5-C6-B9-O10 -101°; C6-B9-O10-H22 177°, 0.168